## Computed electron affinities of radicals (gas phase, 298.15 K, from a machine-learned potential, ±0.6 kcal/mol)

radical	anion	electron affinity (kcal/mol)
[CH2]S(=O)(=O)COC(=O)C(O)c1ccccc1	[CH2-]S(=O)(=O)COC(=O)C(O)c1ccccc1	63.0
CS(=O)(=O)[CH]OC(=O)C(O)c1ccccc1	CS(=O)(=O)[CH-]OC(=O)C(O)c1ccccc1	55.9
CS(=O)(=O)COC(=O)[C](O)c1ccccc1	CS(=O)(=O)COC(=O)[C-](O)c1ccccc1	52.2
CS(=O)(=O)COC(=O)C([O])c1ccccc1	CS(=O)(=O)COC(=O)C([O-])c1ccccc1	72.0